Bond dissociation enthalpy by substituent (computed, gas phase, 298.15 K, ±0.03 eV)

substituent,molecule,product,bond dissociation enthalpy (eV)
4-cyanophenyl,C=C(C)C(C=O)Cc1ccc(C#N)cc1,C=C(C)[C](C=O)Cc1ccc(C#N)cc1 + [H],3.478
H,C=C(C)C(C)C=O,C=C(C)[C](C)C=O + [H],3.438
vinyl,C=CCC(C=O)C(=C)C,C=CC[C](C=O)C(=C)C + [H],3.514
difluoromethyl,C=C(C)C(C=O)CC(F)F,C=C(C)[C](C=O)CC(F)F + [H],3.511
amino,C=C(C)C(C=O)CN,C=C(C)[C](C=O)CN + [H],3.547
chloro,C=C(C)C(C=O)CCl,C=C(C)[C](C=O)CCl + [H],3.570